Calculated reaction thermochemistry (isolated molecules, 298.15 K, ±0.5 to 1.1 kcal/mol):

reaction: type; ΔH (kcal/mol)
CC(C)COC(=O)NCN + ClCl → CC(CCl)COC(=O)NCN + Cl: chlorination of a saturated carbon; -27.2
CC(=O)OCC=NCN(C)C + ClCl → CC(=O)OCC=NCN(C)CCl + Cl: chlorination of a saturated carbon; -32.6
CC(C)CS(=O)(=O)NCCN + ClCl → CC(C)C(Cl)S(=O)(=O)NCCN + Cl: chlorination of a saturated carbon; -25.3
N#Cc1ccnc(CO)n1 + ClCl → N#Cc1ccnc(C(O)Cl)n1 + Cl: chlorination of a saturated carbon; -31.4
c1nc2c(CCC34CCCCC3OCCC4)nncc2[nH]1 + ClCl → Clc1nnc(CCC23CCCCC2OCCC3)c2nc[nH]c12 + Cl: chlorination of the aromatic ring; -30.7
CC(C)CC(C=O)C(=O)O + NO → CC(C)CC(C=NO)C(=O)O + O: oxime formation; -13.6
CN(C=O)Cc1ccc(Cl)cc1 + O[N+](=O)[O-] → CN(C=O)Cc1ccc(Cl)cc1[N+](=O)[O-] + O: nitration of the aromatic ring with nitric acid; -26.5
COC(=O)C1CCCCC1S(=O)(=O)c1ccccc1C + ClCl → Cc1ccccc1S(=O)(=O)C1CCCCC1C(=O)OCCl + Cl: chlorination of a saturated carbon; -29.5
CSC1CCCC(O)N1 + ClCl → CSC1NC(O)CCC1Cl + Cl: chlorination of a saturated carbon; -28.4
CC(=O)OC(=O)CCCl → C=CC(=O)OC(C)=O + Cl: loss of hydrogen chloride; 14.1
O=C(NBr)NCCl + O → NBr + O=C(O)NCCl: hydrolysis of the C(=O)-N bond; -1.7
COC(=O)c1cccc2ccc(Br)cc12 + O[N+](=O)[O-] → COC(=O)c1cc([N+](=O)[O-])cc2ccc(Br)cc12 + O: nitration of the aromatic ring with nitric acid; -29.5